Geometry of NC[C@H]1C[C@H](F)[C@H]2CCSC[C@@H]2S1, C9H16FNS2, calculated (isolated molecules, Å, at the energy minimum):

Rotational constants (GHz): 1.074, 0.410, 0.320

29
NC[C@H]1C[C@H](F)[C@H]2CCSC[C@@H]2S1
C -1.3409 2.2582 -2.4170
C 0.4372 0.1672 -1.0882
H 0.4805 -3.5713 1.4709
H -0.0630 1.9423 1.3699
C 0.0510 -1.4921 1.1853
H 0.1548 -0.1190 2.8342
C -0.4958 0.9676 1.1350
H 1.3682 0.7027 -0.8908
H 1.4049 0.1065 1.6266
F -1.7600 0.9585 1.7419
C -1.0442 2.2401 -0.9283
H -1.6050 0.2068 -0.5035
H 1.0616 -0.4182 -3.0737
H -2.1967 1.6235 -2.6555
C 0.2226 0.0880 -2.5966
S 0.0832 1.7056 -3.3776
H 2.5892 -3.1079 2.6405
N 2.1636 -2.3811 2.0823
C 0.3476 -0.1211 1.7593
H -1.9015 2.6336 -0.3767
H 0.2976 -2.6397 2.9554
H -0.6790 -0.4909 -2.8044
H -0.1965 2.9017 -0.7340
C -0.7273 0.8492 -0.3717
C 0.7308 -2.6188 1.9534
H -1.5670 3.2676 -2.7566
H -1.0246 -1.6733 1.2025
S 0.6118 -1.5722 -0.5505
H 2.5966 -2.4135 1.1679